**Computed enthalpies of homolysis (isolated molecules, 298.15 K, some bonds left out, ±0.4 kcal/mol)**

**CC(N)(O)CCl**

bond	radicals formed	enthalpy of homolysis (kcal/mol)
C-N	C[C](O)CCl + amino radical, [NH2]	87.8
C-O	C[C](N)CCl + hydroxyl radical, [OH]	92.8
C-C	C[C](N)O + [CH2]Cl	86.6
C-Cl	[CH2]C(C)(N)O + chlorine atom, [Cl]	87.4
C-H	[CH2]C(N)(O)CCl + hydrogen atom, [H]	103.2
N-H	CC([NH])(O)CCl + hydrogen atom, [H]	103.5
O-H	CC(N)([O])CCl + hydrogen atom, [H]	107.6
C-H	CC(N)(O)[CH]Cl + hydrogen atom, [H]	100.7

**CC(N)(O)CN**

bond	radicals formed	enthalpy of homolysis (kcal/mol)
C-C	methyl radical, [CH3] + NC[C](N)O	85.8
C-N	C[C](O)CN + amino radical, [NH2]	87.1
C-O	C[C](N)CN + hydroxyl radical, [OH]	95.6
C-C	C[C](N)O + [CH2]N	81.6
C-N	[CH2]C(C)(N)O + amino radical, [NH2]	89.5
C-H	[CH2]C(N)(O)CN + hydrogen atom, [H]	103.3
N-H	CC([NH])(O)CN + hydrogen atom, [H]	101.5
O-H	CC(N)([O])CN + hydrogen atom, [H]	105.2
C-H	CC(N)(O)[CH]N + hydrogen atom, [H]	93.9
N-H	CC(N)(O)C[NH] + hydrogen atom, [H]	101.1

**CC(N)(O)CO**

bond	radicals formed	enthalpy of homolysis (kcal/mol)
C-C	methyl radical, [CH3] + N[C](O)CO	88.1
C-N	C[C](O)CO + amino radical, [NH2]	88.6
C-O	C[C](N)CO + hydroxyl radical, [OH]	96.8
C-C	C[C](N)O + [CH2]O	85.6
C-O	[CH2]C(C)(N)O + hydroxyl radical, [OH]	97.8
C-H	[CH2]C(N)(O)CO + hydrogen atom, [H]	103.1
N-H	CC([NH])(O)CO + hydrogen atom, [H]	103.7
O-H	CC(N)([O])CO + hydrogen atom, [H]	107.2
C-H	CC(N)(O)[CH]O + hydrogen atom, [H]	96.2
O-H	CC(N)(O)C[O] + hydrogen atom, [H]	106.0

**CC(N)(O)OC(F)(F)F**

bond	radicals formed	enthalpy of homolysis (kcal/mol)
C-C	methyl radical, [CH3] + N[C](O)OC(F)(F)F	88.1
C-N	C[C](O)OC(F)(F)F + amino radical, [NH2]	91.1
C-O	C[C](N)OC(F)(F)F + hydroxyl radical, [OH]	98.9
C-O	C[C](N)O + [O]C(F)(F)F	101.1
C-O	CC(N)([O])O + F[C](F)F	100.9
C-F	CC(N)(O)O[C](F)F + fluorine atom, [F]	126.8
C-H	[CH2]C(N)(O)OC(F)(F)F + hydrogen atom, [H]	104.3
N-H	CC([NH])(O)OC(F)(F)F + hydrogen atom, [H]	105.2
O-H	CC(N)([O])OC(F)(F)F + hydrogen atom, [H]	106.4

**CC(N)(O)[N+](=O)[O-]**

bond	radicals formed	enthalpy of homolysis (kcal/mol)
C-C	methyl radical, [CH3] + N[C](O)[N+](=O)[O-]	72.1
C-N	C[C](O)[N+](=O)[O-] + amino radical, [NH2]	79.8
C-O	C[C](N)[N+](=O)[O-] + hydroxyl radical, [OH]	85.3
C-H	[CH2]C(N)(O)[N+](=O)[O-] + hydrogen atom, [H]	104.5
N-H	CC([NH])(O)[N+](=O)[O-] + hydrogen atom, [H]	106.7
O-H	CC(N)([O])[N+](=O)[O-] + hydrogen atom, [H]	109.8
C-N	C[C](N)O + O=[N+][O-]	62.3

**CC(N)(O)[Si](C)(C)C**

bond	radicals formed	enthalpy of homolysis (kcal/mol)
C-C	methyl radical, [CH3] + C[Si](C)(C)[C](N)O	80.1
C-N	C[C](O)[Si](C)(C)C + amino radical, [NH2]	81.9
C-O	C[C](N)[Si](C)(C)C + hydroxyl radical, [OH]	87.2
C-Si	C[C](N)O + C[Si](C)C	80.1
C-Si	C[Si](C)C(C)(N)O + methyl radical, [CH3]	93.3
C-H	[CH2]C(N)(O)[Si](C)(C)C + hydrogen atom, [H]	99.6
N-H	CC([NH])(O)[Si](C)(C)C + hydrogen atom, [H]	96.6
O-H	CC(N)([O])[Si](C)(C)C + hydrogen atom, [H]	93.1
C-H	[CH2][Si](C)(C)C(C)(N)O + hydrogen atom, [H]	101.3